Computed bond lengths and angles (isolated molecules, atoms numbered as in the SMILES, hydrogens last)

C[S@@](=O)C(=S)CC#N

bond: length (Å)
C1-S2: 1.806
S2=O3: 1.477
S2-C4: 1.822
C4=S5: 1.607
C4-C6: 1.511
C6-C7: 1.464
C7#N8: 1.156

angle: value (degrees)
C1-S2-O3: 107.3
C1-S2-C4: 95.1
O3-S2-C4: 107.4
S2-C4-S5: 120.2
S2-C4-C6: 113.5
S5-C4-C6: 126.2
C4-C6-C7: 109.4
C6-C7-N8: 177.2

CCNC(=O)c1nnnn1C

bond: length (Å)
C1-C2: 1.520
C2-N3: 1.452
N3-C4: 1.342
C4=O5: 1.222
C4-C6: 1.485
C6:N7: 1.318
N7:N8: 1.350
N8:N9: 1.295
N9:N10: 1.341
N10-C11: 1.452
N10:C6: 1.339

angle: value (degrees)
C1-C2-N3: 112.3
C2-N3-C4: 121.5
N3-C4-O5: 125.5
N3-C4-C6: 113.3
O5-C4-C6: 121.2
C4-C6-N7: 126.1
C4-C6-N10: 125.0
N7-C6-N10: 108.9
C6-N7-N8: 105.8
N7-N8-N9: 110.6
N8-N9-N10: 107.0
N9-N10-C11: 121.0
N9-N10-C6: 107.7
C11-N10-C6: 131.3

C=Cc1ccc2cc(C=O)oc2c1

bond: length (Å)
C1=C2: 1.337
C2-C3: 1.468
C3:C4: 1.416
C4:C5: 1.378
C5:C6: 1.403
C6:C7: 1.431
C7:C8: 1.360
C8-C9: 1.460
C9=O10: 1.211
C8:O11: 1.374
O11:C12: 1.359
C12:C13: 1.386
C13:C3: 1.392
C12:C6: 1.397

angle: value (degrees)
C1-C2-C3: 126.7
C2-C3-C4: 122.1
C2-C3-C13: 118.2
C4-C3-C13: 119.7
C3-C4-C5: 122.1
C4-C5-C6: 118.5
C5-C6-C7: 135.8
C5-C6-C12: 118.6
C7-C6-C12: 105.6
C6-C7-C8: 105.8
C7-C8-C9: 131.8
C7-C8-O11: 112.0
C9-C8-O11: 116.2
C8-C9-O10: 123.0

CCOc1cc(/N=C(/C=N\O)c2ccccc2)ncc1NC(C)=O

bond: length (Å)
C1-C2: 1.507
C2-O3: 1.428
O3-C4: 1.354
C4:C5: 1.381
C5:C6: 1.398
C6-N7: 1.415
N7=C8: 1.289
C8-C9: 1.466
C9=N10: 1.294
N10-O11: 1.353
C8-C12: 1.488
C12:C13: 1.397
C13:C14: 1.389
C14:C15: 1.392
C15:C16: 1.390
C16:C17: 1.390
C6:N18: 1.320
N18:C19: 1.343
C19:C20: 1.389
C20-N21: 1.400
N21-C22: 1.369
C22-C23: 1.510
C22=O24: 1.215
C20:C4: 1.407
C17:C12: 1.395

angle: value (degrees)
C1-C2-O3: 107.3
C2-O3-C4: 117.3
O3-C4-C5: 125.1
O3-C4-C20: 115.5
C5-C4-C20: 119.4
C4-C5-C6: 117.6
C5-C6-N7: 119.3
C5-C6-N18: 124.3
N7-C6-N18: 116.3
C6-N7-C8: 120.9
N7-C8-C9: 118.6
N7-C8-C12: 124.9
C9-C8-C12: 116.5
C8-C9-N10: 128.4